# Bond strengths of CC(C=O)=CCCl (computed, gas phase, 298.15 K, some bonds left out, from a machine-learned potential, ±0.4 kcal/mol)

| bond | radicals formed | bond dissociation enthalpy (kcal/mol) |
| --- | --- | --- |
| C-C | [CH3] + O=C[C]=CCCl | 102.1 |
| C-C | C[C]=CCCl + [CH]=O | 94.8 |
| C-C | [CH]=C(C)C=O + [CH2]Cl | 99.3 |
| C-H | [CH2]C(C=O)=CCCl + [H] | 89.5 |
| C-H | CC([C]=O)=CCCl + [H] | 90.7 |
| C-H | CC(=[C]CCl)C=O + [H] | 110.8 |
| C-H | CC(C=O)=C[CH]Cl + [H] | 80.2 |